## Proton affinities, calculated (isolated molecules, 298.15 K, ±1.8 kJ/mol)

### NCCC(N)CS

ion formed	atom	proton affinity (kJ/mol)
NCCC([NH3+])CS	N	986
NC(CS)CC[NH3+]	N	977

### NCCC(N)C[N+](=O)[O-]

ion formed	atom	proton affinity (kJ/mol)
NCCC([NH3+])C[N+](=O)[O-]	N	959
NC(CC[NH3+])C[N+](=O)[O-]	N	952

### C#CCC(O)CBr

ion formed	atom	proton affinity (kJ/mol)
C#CCC([OH2+])CBr	O	797

### C#CCC(O)CC

ion formed	atom	proton affinity (kJ/mol)
C#CCC([OH2+])CC	O	809